# Conformers (calculated, gas phase, atoms numbered as in the SMILES, hydrogens last, ±0.1 kcal/mol)

## CC(=O)CC(C)(C)C#C[C@@H](O)c1nc(/C(F)=C\C=N/O)c(F)s1

| conformer | shape | ΔE (kcal/mol) |
| --- | --- | --- |
| 1 | C1-C2-C4-C5 106°; C2-C4-C5-C6 -172°; C9-C10-O11-H36 42°; C9-C10-C12-N13 28°; N13-C14-C15-F16 164° | 0.00 |
| 2 | C1-C2-C4-C5 173°; C2-C4-C5-C6 64°; C9-C10-O11-H36 39°; C9-C10-C12-N13 32°; N13-C14-C15-F16 174° | 0.38 |
| 3 | C1-C2-C4-C5 103°; C2-C4-C5-C6 177°; C9-C10-O11-H36 -13°; C9-C10-C12-N13 70°; N13-C14-C15-F16 173°; hydrogen bond O11-H···O3 2.04 Å | 0.95 |
| 4 | C1-C2-C4-C5 101°; C2-C4-C5-C6 -177°; C9-C10-O11-H36 175°; C9-C10-C12-N13 175°; N13-C14-C15-F16 174° | 3.27 |
| 5 | C1-C2-C4-C5 179°; C2-C4-C5-C6 -61°; C9-C10-O11-H36 -32°; C9-C10-C12-N13 85°; N13-C14-C15-F16 -178° | 3.36 |

## CC(=O)CC(C)(C)C#C[C@@H](O)c1nc(/C(F)=C\C=N\O)c(F)s1

| conformer | shape | ΔE (kcal/mol) |
| --- | --- | --- |
| 1 | C1-C2-C4-C5 104°; C2-C4-C5-C6 178°; C9-C10-O11-H36 -6°; C9-C10-C12-N13 71°; N13-C14-C15-F16 -177°; hydrogen bond O11-H···O3 2.03 Å | 0.00 |
| 2 | C1-C2-C4-C5 -168°; C2-C4-C5-C6 65°; C9-C10-O11-H36 -5°; C9-C10-C12-N13 77°; N13-C14-C15-F16 -180°; hydrogen bond O11-H···O3 2.26 Å | 0.74 |
| 3 | C1-C2-C4-C5 176°; C2-C4-C5-C6 66°; C9-C10-O11-H36 24°; C9-C10-C12-N13 54°; N13-C14-C15-F16 163° | 0.92 |
| 4 | C1-C2-C4-C5 105°; C2-C4-C5-C6 66°; C9-C10-O11-H36 157°; C9-C10-C12-N13 -160°; N13-C14-C15-F16 168°; hydrogen bond O11-H···N13 2.28 Å | 1.10 |
| 5 | C1-C2-C4-C5 -74°; C2-C4-C5-C6 -167°; C9-C10-O11-H36 69°; C9-C10-C12-N13 -76°; N13-C14-C15-F16 -174° | 1.76 |

## CC(=O)CC(C)(C)[C@@H]1CC[C@H]1N(C)c1[nH]nc(N(C)N)c1O

| conformer | shape | ΔE (kcal/mol) |
| --- | --- | --- |
| 1 | C1-C2-C4-C5 104°; C2-C4-C5-C6 178°; C4-C5-C8-C9 -66°; C10-C11-N12-C13 -73°; C11-N12-C14-N15 100° | 0.00 |
| 2 | C1-C2-C4-C5 104°; C2-C4-C5-C6 -53°; C4-C5-C8-C9 -54°; C10-C11-N12-C13 67°; C11-N12-C14-N15 63° | 1.77 |
| 3 | C1-C2-C4-C5 171°; C2-C4-C5-C6 -57°; C4-C5-C8-C9 179°; C10-C11-N12-C13 39°; C11-N12-C14-N15 -133° | 2.07 |
| 4 | C1-C2-C4-C5 -105°; C2-C4-C5-C6 -69°; C4-C5-C8-C9 -70°; C10-C11-N12-C13 174°; C11-N12-C14-N15 121° | 2.29 |
| 5 | C1-C2-C4-C5 -60°; C2-C4-C5-C6 -44°; C4-C5-C8-C9 -177°; C10-C11-N12-C13 46°; C11-N12-C14-N15 58° | 2.39 |

## CC(=O)CC(C)(C)C[C@@H](F)c1nnsn1

| conformer | shape | ΔE (kcal/mol) |
| --- | --- | --- |
| 1 | C1-C2-C4-C5 174°; C2-C4-C5-C6 -64°; C4-C5-C8-C9 48°; C5-C8-C9-F10 151°; C8-C9-C11-N12 109° | 0.00 |
| 2 | C1-C2-C4-C5 164°; C2-C4-C5-C6 -62°; C4-C5-C8-C9 38°; C5-C8-C9-F10 57°; C8-C9-C11-N12 -50° | 1.01 |
| 3 | C1-C2-C4-C5 -167°; C2-C4-C5-C6 180°; C4-C5-C8-C9 -40°; C5-C8-C9-F10 177°; C8-C9-C11-N12 111° | 1.05 |
| 4 | C1-C2-C4-C5 -114°; C2-C4-C5-C6 175°; C4-C5-C8-C9 -46°; C5-C8-C9-F10 180°; C8-C9-C11-N12 113° | 1.22 |
| 5 | C1-C2-C4-C5 -161°; C2-C4-C5-C6 -53°; C4-C5-C8-C9 -54°; C5-C8-C9-F10 76°; C8-C9-C11-N12 -59° | 1.64 |

## CC(=O)CC(C)(C)Cn1cnnn1

| conformer | shape | ΔE (kcal/mol) |
| --- | --- | --- |
| 1 | C1-C2-C4-C5 -167°; C2-C4-C5-C6 62°; C4-C5-C8-N9 -43°; C5-C8-N9-C10 103° | 0.00 |
| 2 | C1-C2-C4-C5 -163°; C2-C4-C5-C6 172°; C4-C5-C8-N9 57°; C5-C8-N9-C10 97° | 0.05 |
| 3 | C1-C2-C4-C5 171°; C2-C4-C5-C6 -177°; C4-C5-C8-N9 178°; C5-C8-N9-C10 90° | 1.78 |
| 4 | C1-C2-C4-C5 179°; C2-C4-C5-C6 62°; C4-C5-C8-N9 -62°; C5-C8-N9-C10 -89° | 2.07 |

## CC(=O)CC(C)(C)c1ccc(N)cc1C

| conformer | shape | ΔE (kcal/mol) |
| --- | --- | --- |
| 1 | C1-C2-C4-C5 72°; C2-C4-C5-C6 56°; C4-C5-C8-C9 127°; C10-C11-N12-H29 -26° | 0.00 |
| 2 | C1-C2-C4-C5 53°; C2-C4-C5-C6 161°; C4-C5-C8-C9 -129°; C10-C11-N12-H29 27° | 0.03 |
| 3 | C1-C2-C4-C5 -166°; C2-C4-C5-C6 -73°; C4-C5-C8-C9 -132°; C10-C11-N12-H29 155° | 0.62 |
| 4 | C1-C2-C4-C5 -104°; C2-C4-C5-C6 69°; C4-C5-C8-C9 131°; C10-C11-N12-H29 -154° | 1.24 |
| 5 | C1-C2-C4-C5 171°; C2-C4-C5-C6 57°; C4-C5-C8-C9 106°; C10-C11-N12-H29 -27° | 1.25 |